# Bond lengths and angles (computed, gas phase, atoms numbered as in the SMILES, hydrogens last)

## COC(=O)C/C(=N/O)N(C)C

{"bond": "C1-O2", "length_angstrom": 1.433}
{"bond": "O2-C3", "length_angstrom": 1.341}
{"bond": "C3=O4", "length_angstrom": 1.204}
{"bond": "C3-C5", "length_angstrom": 1.508}
{"bond": "C5-C6", "length_angstrom": 1.502}
{"bond": "C6=N7", "length_angstrom": 1.288}
{"bond": "N7-O8", "length_angstrom": 1.409}
{"bond": "C6-N9", "length_angstrom": 1.385}
{"bond": "N9-C10", "length_angstrom": 1.451}
{"bond": "N9-C11", "length_angstrom": 1.460}

{"angle": "C1-O2-C3", "value_degrees": 114.4}
{"angle": "O2-C3-O4", "value_degrees": 123.7}
{"angle": "O2-C3-C5", "value_degrees": 110.9}
{"angle": "O4-C3-C5", "value_degrees": 125.5}
{"angle": "C3-C5-C6", "value_degrees": 112.3}
{"angle": "C5-C6-N7", "value_degrees": 113.1}
{"angle": "C5-C6-N9", "value_degrees": 120.5}
{"angle": "N7-C6-N9", "value_degrees": 126.5}
{"angle": "C6-N7-O8", "value_degrees": 112.5}
{"angle": "C6-N9-C10", "value_degrees": 118.0}
{"angle": "C6-N9-C11", "value_degrees": 117.6}
{"angle": "C10-N9-C11", "value_degrees": 111.7}

## COC(=O)C/C(=N/O)NC(C)=O

{"bond": "C1-O2", "length_angstrom": 1.432}
{"bond": "O2-C3", "length_angstrom": 1.336}
{"bond": "C3=O4", "length_angstrom": 1.203}
{"bond": "C3-C5", "length_angstrom": 1.509}
{"bond": "C5-C6", "length_angstrom": 1.491}
{"bond": "C6=N7", "length_angstrom": 1.283}
{"bond": "N7-O8", "length_angstrom": 1.414}
{"bond": "C6-N9", "length_angstrom": 1.384}
{"bond": "N9-C10", "length_angstrom": 1.379}
{"bond": "C10-C11", "length_angstrom": 1.506}
{"bond": "C10=O12", "length_angstrom": 1.212}

{"angle": "C1-O2-C3", "value_degrees": 114.3}
{"angle": "O2-C3-O4", "value_degrees": 124.3}
{"angle": "O2-C3-C5", "value_degrees": 110.6}
{"angle": "O4-C3-C5", "value_degrees": 125.2}
{"angle": "C3-C5-C6", "value_degrees": 111.8}
{"angle": "C5-C6-N7", "value_degrees": 116.7}
{"angle": "C5-C6-N9", "value_degrees": 121.7}
{"angle": "N7-C6-N9", "value_degrees": 121.6}
{"angle": "C6-N7-O8", "value_degrees": 110.2}
{"angle": "C6-N9-C10", "value_degrees": 127.4}
{"angle": "N9-C10-C11", "value_degrees": 113.4}
{"angle": "N9-C10-O12", "value_degrees": 123.4}
{"angle": "C11-C10-O12", "value_degrees": 123.2}

## COC(=O)C/C(=N/O)c1ccc(C#N)cc1

{"bond": "C1-O2", "length_angstrom": 1.434}
{"bond": "O2-C3", "length_angstrom": 1.339}
{"bond": "C3=O4", "length_angstrom": 1.203}
{"bond": "C3-C5", "length_angstrom": 1.511}
{"bond": "C5-C6", "length_angstrom": 1.498}
{"bond": "C6=N7", "length_angstrom": 1.280}
{"bond": "N7-O8", "length_angstrom": 1.397}
{"bond": "C6-C9", "length_angstrom": 1.482}
{"bond": "C9:C10", "length_angstrom": 1.395}
{"bond": "C10:C11", "length_angstrom": 1.388}
{"bond": "C11:C12", "length_angstrom": 1.394}
{"bond": "C12-C13", "length_angstrom": 1.435}
{"bond": "C13#N14", "length_angstrom": 1.158}
{"bond": "C12:C15", "length_angstrom": 1.397}
{"bond": "C15:C16", "length_angstrom": 1.385}
{"bond": "C16:C9", "length_angstrom": 1.396}

{"angle": "C1-O2-C3", "value_degrees": 114.3}
{"angle": "O2-C3-O4", "value_degrees": 124.1}
{"angle": "O2-C3-C5", "value_degrees": 110.8}
{"angle": "O4-C3-C5", "value_degrees": 125.1}
{"angle": "C3-C5-C6", "value_degrees": 111.4}
{"angle": "C5-C6-N7", "value_degrees": 115.3}
{"angle": "C5-C6-C9", "value_degrees": 118.9}
{"angle": "N7-C6-C9", "value_degrees": 125.8}
{"angle": "C6-N7-O8", "value_degrees": 112.5}
{"angle": "C6-C9-C10", "value_degrees": 119.6}
{"angle": "C6-C9-C16", "value_degrees": 120.8}
{"angle": "C10-C9-C16", "value_degrees": 119.5}
{"angle": "C9-C10-C11", "value_degrees": 120.6}
{"angle": "C10-C11-C12", "value_degrees": 119.5}

## COC(=O)C/C(=N\O)c1ccc(C#N)cc1

{"bond": "C1-O2", "length_angstrom": 1.434}
{"bond": "O2-C3", "length_angstrom": 1.337}
{"bond": "C3=O4", "length_angstrom": 1.204}
{"bond": "C3-C5", "length_angstrom": 1.511}
{"bond": "C5-C6", "length_angstrom": 1.501}
{"bond": "C6=N7", "length_angstrom": 1.282}
{"bond": "N7-O8", "length_angstrom": 1.396}
{"bond": "C6-C9", "length_angstrom": 1.475}
{"bond": "C9:C10", "length_angstrom": 1.396}
{"bond": "C10:C11", "length_angstrom": 1.387}
{"bond": "C11:C12", "length_angstrom": 1.394}
{"bond": "C12-C13", "length_angstrom": 1.434}
{"bond": "C13#N14", "length_angstrom": 1.158}
{"bond": "C12:C15", "length_angstrom": 1.397}
{"bond": "C15:C16", "length_angstrom": 1.384}
{"bond": "C16:C9", "length_angstrom": 1.398}

{"angle": "C1-O2-C3", "value_degrees": 114.3}
{"angle": "O2-C3-O4", "value_degrees": 124.1}
{"angle": "O2-C3-C5", "value_degrees": 111.1}
{"angle": "O4-C3-C5", "value_degrees": 124.8}
{"angle": "C3-C5-C6", "value_degrees": 112.0}
{"angle": "C5-C6-N7", "value_degrees": 122.4}
{"angle": "C5-C6-C9", "value_degrees": 121.2}
{"angle": "N7-C6-C9", "value_degrees": 116.4}
{"angle": "C6-N7-O8", "value_degrees": 111.2}
{"angle": "C6-C9-C10", "value_degrees": 120.1}
{"angle": "C6-C9-C16", "value_degrees": 120.6}
{"angle": "C10-C9-C16", "value_degrees": 119.3}
{"angle": "C9-C10-C11", "value_degrees": 120.5}
{"angle": "C10-C11-C12", "value_degrees": 119.7}

## COC(=O)C/C(=N\O)c1ccc(OC)cc1

{"bond": "C1-O2", "length_angstrom": 1.432}
{"bond": "O2-C3", "length_angstrom": 1.338}
{"bond": "C3=O4", "length_angstrom": 1.205}
{"bond": "C3-C5", "length_angstrom": 1.509}
{"bond": "C5-C6", "length_angstrom": 1.505}
{"bond": "C6=N7", "length_angstrom": 1.283}
{"bond": "N7-O8", "length_angstrom": 1.401}
{"bond": "C6-C9", "length_angstrom": 1.476}
{"bond": "C9:C10", "length_angstrom": 1.404}
{"bond": "C10:C11", "length_angstrom": 1.378}
{"bond": "C11:C12", "length_angstrom": 1.400}
{"bond": "C12-O13", "length_angstrom": 1.357}
{"bond": "O13-C14", "length_angstrom": 1.415}
{"bond": "C12:C15", "length_angstrom": 1.389}
{"bond": "C15:C16", "length_angstrom": 1.396}
{"bond": "C16:C9", "length_angstrom": 1.391}

{"angle": "C1-O2-C3", "value_degrees": 114.5}
{"angle": "O2-C3-O4", "value_degrees": 123.9}
{"angle": "O2-C3-C5", "value_degrees": 111.1}
{"angle": "O4-C3-C5", "value_degrees": 125.0}
{"angle": "C3-C5-C6", "value_degrees": 112.8}
{"angle": "C5-C6-N7", "value_degrees": 123.8}
{"angle": "C5-C6-C9", "value_degrees": 119.5}
{"angle": "N7-C6-C9", "value_degrees": 116.6}
{"angle": "C6-N7-O8", "value_degrees": 112.6}
{"angle": "C6-C9-C10", "value_degrees": 120.8}
{"angle": "C6-C9-C16", "value_degrees": 120.9}
{"angle": "C10-C9-C16", "value_degrees": 118.2}
{"angle": "C9-C10-C11", "value_degrees": 120.9}
{"angle": "C10-C11-C12", "value_degrees": 120.3}